## Conformers (calculated, isolated molecules, atoms numbered as in the SMILES, hydrogens last, ±0.4 kJ/mol)

### O=C(N[C@H]1CCCCCN1)c1nc2c(o1)CC2

conformer: shape, relative energy (kJ/mol)
- 1: O1-C2-N3-C4 -7°; C2-N3-C4-C5 169°; O1-C2-C11-N12 176°, 0.0
- 2: O1-C2-N3-C4 2°; C2-N3-C4-C5 85°; O1-C2-C11-N12 -180°, 2.8
- 3: O1-C2-N3-C4 -7°; C2-N3-C4-C5 73°; O1-C2-C11-N12 175°, 6.6
- 4: O1-C2-N3-C4 7°; C2-N3-C4-C5 82°; O1-C2-C11-N12 -176°, 10.3
- 5: O1-C2-N3-C4 1°; C2-N3-C4-C5 80°; O1-C2-C11-N12 1°, 11.7

### O=C(N[C@H]1CCCCCNC1)c1ncc[nH]1

- 1: O1-C2-N3-C4 -2°; C2-N3-C4-C5 156°; O1-C2-C12-N13 179°, 0.0
- 2: O1-C2-N3-C4 -1°; C2-N3-C4-C5 150°; O1-C2-C12-N13 179°, 1.1
- 3: O1-C2-N3-C4 6°; C2-N3-C4-C5 86°; O1-C2-C12-N13 -178°, 3.0
- 4: O1-C2-N3-C4 0°; C2-N3-C4-C5 157°; O1-C2-C12-N13 179°, 3.9
- 5: O1-C2-N3-C4 1°; C2-N3-C4-C5 158°; O1-C2-C12-N13 179°, 5.2

### O=C(N[C@H]1CCCCCS1)n1cnc2ccccc21

- 1: O1-C2-N3-C4 -9°; C2-N3-C4-C5 153°; O1-C2-N11-C12 22°, 0.0
- 2: O1-C2-N3-C4 0°; C2-N3-C4-C5 81°; O1-C2-N11-C12 -21°, 1.8
- 3: O1-C2-N3-C4 -12°; C2-N3-C4-C5 151°; O1-C2-N11-C12 178°, 4.0
- 4: O1-C2-N3-C4 0°; C2-N3-C4-C5 80°; O1-C2-N11-C12 166°, 5.3
- 5: O1-C2-N3-C4 -5°; C2-N3-C4-C5 76°; O1-C2-N11-C12 -165°, 9.7

### O=C(N[C@H]1CCCCCSC1)N[C@H]1CCCC[C@H]1Cl

- 1: O1-C2-N3-C4 -11°; C2-N3-C4-C5 -63°; O1-C2-N12-C13 -13°; C2-N12-C13-C14 162°; N12 on C13 equatorial; Cl19 on C18 axial, 0.0
- 2: O1-C2-N3-C4 12°; C2-N3-C4-C5 76°; O1-C2-N12-C13 14°; C2-N12-C13-C14 75°; N12 on C13 equatorial; Cl19 on C18 axial, 0.9
- 3: O1-C2-N3-C4 161°; C2-N3-C4-C5 166°; O1-C2-N12-C13 13°; C2-N12-C13-C14 76°; N12 on C13 equatorial; Cl19 on C18 axial, 2.6
- 4: O1-C2-N3-C4 -172°; C2-N3-C4-C5 151°; O1-C2-N12-C13 -15°; C2-N12-C13-C14 82°; N12 on C13 axial; Cl19 on C18 equatorial, 6.9
- 5: O1-C2-N3-C4 -11°; C2-N3-C4-C5 154°; O1-C2-N12-C13 12°; C2-N12-C13-C14 78°; N12 on C13 equatorial; Cl19 on C18 axial, 8.7

### O=C(N[C@H]1CCCCCSC1)N[C@@H]1CCCC[C@H]1Cl

- 1: O1-C2-N3-C4 10°; C2-N3-C4-C5 72°; O1-C2-N12-C13 10°; C2-N12-C13-C14 -78°; N12 on C13 equatorial; Cl19 on C18 equatorial, 0.0
- 2: O1-C2-N3-C4 -12°; C2-N3-C4-C5 77°; O1-C2-N12-C13 11°; C2-N12-C13-C14 -78°; N12 on C13 equatorial; Cl19 on C18 equatorial, 0.7
- 3: O1-C2-N3-C4 167°; C2-N3-C4-C5 163°; O1-C2-N12-C13 -13°; C2-N12-C13-C14 69°; N12 on C13 equatorial; Cl19 on C18 equatorial, 2.6
- 4: O1-C2-N3-C4 11°; C2-N3-C4-C5 74°; O1-C2-N12-C13 10°; C2-N12-C13-C14 -78°; N12 on C13 equatorial; Cl19 on C18 equatorial, 3.2
- 5: O1-C2-N3-C4 -9°; C2-N3-C4-C5 164°; O1-C2-N12-C13 -9°; C2-N12-C13-C14 -76°; N12 on C13 equatorial; Cl19 on C18 equatorial, 4.9

### O=C(N[C@H]1CCCCCSC1)c1nnn[nH]1

- 1: O1-C2-N3-C4 5°; C2-N3-C4-C5 81°; O1-C2-C12-N13 -179°, 0.0
- 2: O1-C2-N3-C4 -2°; C2-N3-C4-C5 155°; O1-C2-C12-N13 -180°, 5.6
- 3: O1-C2-N3-C4 3°; C2-N3-C4-C5 85°; O1-C2-C12-N13 -178°, 6.1
- 4: O1-C2-N3-C4 5°; C2-N3-C4-C5 89°; O1-C2-C12-N13 -180°, 8.5
- 5: O1-C2-N3-C4 -3°; C2-N3-C4-C5 149°; O1-C2-C12-N13 179°, 12.5